Calculated proton affinities of COC1CC1=O (gas phase, 298.15 K, ±1.8 kJ/mol):

ion formed	atom	proton affinity (kJ/mol)
C[OH+]C1CC1=O	O	762.3